**Isomers of C12H14O2S (computed, gas phase, 298.15 K, ±0.011 eV)**

isomer,relative enthalpy (eV)
O=C(/C=C(/O)C1CCC1)Cc1cccs1,0.443
O=C(/C=C(\O)C1CCC1)Cc1cccs1,0.000